## Bond strengths of OCCPC1CCC1, computed (gas phase, 298.15 K, ±0.5 kcal/mol)

{"bond": "C-P", "radicals_formed": "[CH2]CO + [PH]C1CCC1", "bond_dissociation_enthalpy_kcal_per_mol": 72.3}
{"bond": "C-P", "radicals_formed": "OCC[PH] + [CH]1CCC1", "bond_dissociation_enthalpy_kcal_per_mol": 72.7}
{"bond": "P-H", "radicals_formed": "OCC[P]C1CCC1 + hydrogen atom, [H]", "bond_dissociation_enthalpy_kcal_per_mol": 80.6}
{"bond": "C-C", "radicals_formed": "[CH2]O + [CH2]PC1CCC1", "bond_dissociation_enthalpy_kcal_per_mol": 81.9}
{"bond": "C-O", "radicals_formed": "hydroxyl radical, [OH] + [CH2]CPC1CCC1", "bond_dissociation_enthalpy_kcal_per_mol": 92.9}
{"bond": "C-H", "radicals_formed": "O[CH]CPC1CCC1 + hydrogen atom, [H]", "bond_dissociation_enthalpy_kcal_per_mol": 94.3}
{"bond": "C-H", "radicals_formed": "OCCP[C]1CCC1 + hydrogen atom, [H]", "bond_dissociation_enthalpy_kcal_per_mol": 95.1}
{"bond": "C-H", "radicals_formed": "OC[CH]PC1CCC1 + hydrogen atom, [H]", "bond_dissociation_enthalpy_kcal_per_mol": 96.1}
{"bond": "C-H", "radicals_formed": "OCCPC1[CH]CC1 + hydrogen atom, [H]", "bond_dissociation_enthalpy_kcal_per_mol": 98.9}
{"bond": "C-H", "radicals_formed": "OCCPC1C[CH]C1 + hydrogen atom, [H]", "bond_dissociation_enthalpy_kcal_per_mol": 100.0}
{"bond": "O-H", "radicals_formed": "[O]CCPC1CCC1 + hydrogen atom, [H]", "bond_dissociation_enthalpy_kcal_per_mol": 106.2}